Geometry and vibrations (computed, gas phase, Å, at the energy minimum):

N#CCOC(=N)CCO, C5H8N2O2:

Frequencies (harmonic, cm-1): 29, 49, 94, 129, 198, 257, 311, 326, 357, 420, 441, 538, 662, 705, 828, 868, 894, 924, 960, 1031, 1052, 1077, 1099, 1116, 1197, 1232, 1308, 1344, 1372, 1398, 1413, 1434, 1476, 1481, 1516, 1723, 2299, 3044, 3069, 3096, 3119, 3132, 3159, 3538, 3818
Zero-point energy: 356 kJ/mol
Entropy at 298.15 K (vibrations below 60 cm^-1 counted as 60): 405.6 J/(mol K)
Rotational constants (GHz): 2.375, 1.186, 0.983

17
N#CCOC(=N)CCO C5H8N2O2
O -1.1125 -0.2410 -0.7658
H -1.1457 1.9823 0.3384
O 1.3811 0.4345 1.9361
C -0.9739 -1.4211 -1.5413
N 1.0450 0.2106 -1.3363
C 0.0692 0.9340 1.7754
H -1.9803 -1.7940 -1.7031
H 0.5904 2.3462 0.2389
H -0.6754 0.1539 1.9466
H 1.4633 -0.3867 1.4442
N 0.3967 -3.2007 -0.1821
C -0.1923 -2.4252 -0.8041
C 0.0193 0.5102 -0.6592
C -0.1434 1.5582 0.3944
H 1.8027 0.8509 -1.1286
H -0.4840 -1.2124 -2.4893
H -0.0603 1.7003 2.5358

N#CCOC(=N)Cc1ccc([N+](=O)[O-])cc1, C10H9N3O3:

Frequencies (harmonic, cm-1): 19, 24, 47, 55, 68, 86, 147, 219, 237, 245, 300, 331, 346, 378, 417, 422, 493, 526, 539, 584, 640, 666, 678, 712, 767, 829, 853, 860, 870, 876, 907, 931, 957, 987, 998, 1026, 1036, 1050, 1117, 1121, 1134, 1198, 1205, 1231, 1300, 1316, 1334, 1345, 1385, 1387, 1424, 1448, 1475, 1476, 1538, 1588, 1653, 1657, 1725, 2302, 3057, 3094, 3104, 3157, 3187, 3189, 3236, 3236, 3527
Zero-point energy: 486 kJ/mol
Entropy at 298.15 K (vibrations below 60 cm^-1 counted as 60): 509.9 J/(mol K)
Rotational constants (GHz): 1.585, 0.200, 0.188

25
N#CCOC(=N)Cc1ccc([N+](=O)[O-])cc1 C10H9N3O3
H -0.6436 -4.9987 -0.9820
H -2.1295 1.0806 -0.9931
H -1.3445 3.4416 -1.1135
O 0.0580 5.2665 -0.4923
C -1.0922 -0.9409 0.4931
H 1.0162 -0.6474 -1.0070
O 1.6815 4.8008 0.8654
C -0.0018 -4.1243 -0.9385
C 0.2326 3.1050 0.2873
C 0.9010 2.2236 1.1226
H -2.1252 -1.0359 0.1575
C -0.2496 -1.8702 -0.3446
C 0.4545 0.9114 1.1899
C -1.2826 1.4013 -0.4019
O -0.7502 -3.1297 -0.2554
N 0.6930 4.4985 0.2145
C -0.8549 2.7203 -0.4791
N 2.1740 -4.7655 0.3815
C 1.2273 -4.4651 -0.2087
H 0.9601 0.2086 1.8386
H 1.7432 2.5687 1.7008
H 0.2612 -3.7923 -1.9401
H -1.0627 -1.3133 1.5183
N 0.7729 -1.6315 -1.0450
C -0.6388 0.4878 0.4318

N#CCOC(=N)Cc1cccs1, C8H8N2OS:

Frequencies (harmonic, cm-1): 26, 31, 65, 75, 103, 237, 252, 277, 301, 330, 383, 496, 528, 567, 575, 634, 686, 712, 728, 765, 845, 870, 873, 892, 920, 929, 951, 1027, 1050, 1062, 1099, 1119, 1164, 1225, 1289, 1296, 1316, 1383, 1398, 1425, 1466, 1475, 1483, 1584, 1729, 2301, 3056, 3093, 3101, 3155, 3209, 3228, 3257, 3514
Zero-point energy: 392 kJ/mol
Entropy at 298.15 K (vibrations below 60 cm^-1 counted as 60): 450.6 J/(mol K)
Rotational constants (GHz): 2.263, 0.376, 0.353

20
N#CCOC(=N)Cc1cccs1 C8H8N2OS
S 0.8027 2.5987 0.2745
C -0.7587 -0.5576 0.5957
H 2.3718 -0.2141 -1.3149
H 1.8037 4.0894 -1.3740
H -3.1905 -1.2177 0.9248
H 2.9571 2.0429 -2.5464
C -2.4953 -1.9891 1.2481
N -2.3599 -3.8705 -0.5771
H -0.9674 0.4179 -0.9908
C 2.0095 0.7567 -1.0104
H 1.2740 -0.9913 0.9609
C 1.1933 0.9355 0.0725
C 2.3239 1.9734 -1.6761
C 1.7349 3.0543 -1.0864
H 0.6008 0.2288 2.0132
N -1.4632 -0.2451 -0.4028
C 0.6310 -0.1101 0.9769
H -2.8311 -2.4419 2.1759
C -2.4168 -3.0259 0.2092
O -1.2198 -1.4344 1.5270

N#Cc1ccc(CC(=N)OCC(=O)O)cc1, C11H10N2O3:

Frequencies (harmonic, cm-1): 18, 23, 42, 55, 66, 113, 136, 150, 246, 268, 285, 330, 360, 407, 433, 454, 501, 520, 543, 553, 561, 631, 655, 656, 691, 727, 761, 837, 855, 862, 864, 883, 913, 956, 979, 993, 1042, 1045, 1060, 1128, 1139, 1178, 1200, 1202, 1219, 1234, 1299, 1311, 1318, 1333, 1348, 1408, 1443, 1444, 1470, 1475, 1550, 1613, 1662, 1720, 1842, 2281, 3057, 3089, 3104, 3148, 3185, 3185, 3211, 3212, 3525, 3775
Zero-point energy: 519 kJ/mol
Entropy at 298.15 K (vibrations below 60 cm^-1 counted as 60): 512.8 J/(mol K)
Rotational constants (GHz): 1.536, 0.203, 0.193

26
N#Cc1ccc(CC(=N)OCC(=O)O)cc1 C11H10N2O3
C 0.0822 -0.8648 -3.5732
H -0.4153 -1.8018 -3.3335
C 0.8327 0.2421 1.0714
H 1.8379 -1.5351 1.7295
H -1.0037 -0.8583 -0.1215
H 0.6982 -0.9908 -4.4604
H -1.2342 2.1201 3.0120
O -1.8598 -0.2713 -4.7436
C 1.1665 -0.7343 2.0087
C -0.0375 1.2684 1.4430
C -0.7560 0.3915 4.9839
H 1.5867 1.1746 -0.7075
H 0.9112 -1.4465 4.0215
H -2.4873 0.4452 -4.9007
N -0.7518 -0.9345 -1.1011
O -0.9885 1.2947 -3.3882
O 0.9480 -0.4515 -2.5403
C 0.6496 -0.6906 3.2959
C 1.3643 0.1758 -0.3294
C -0.2175 0.3417 3.6553
H -0.3067 2.0261 0.7193
N -1.1908 0.4282 6.0568
H 2.2965 -0.3888 -0.3669
C -0.5621 1.3247 2.7255
C -0.9633 0.1910 -3.8540
C 0.4007 -0.4558 -1.3025

N#Cc1ccc(CC(=N)OCCF)cc1, C11H11FN2O:

Frequencies (harmonic, cm-1): 20, 21, 45, 63, 88, 121, 148, 158, 249, 263, 291, 330, 403, 407, 448, 478, 512, 546, 558, 566, 656, 664, 719, 760, 835, 848, 855, 865, 888, 903, 945, 956, 979, 992, 1042, 1060, 1096, 1128, 1141, 1153, 1200, 1201, 1220, 1235, 1280, 1314, 1318, 1329, 1348, 1391, 1421, 1442, 1444, 1475, 1479, 1513, 1551, 1613, 1663, 1708, 2282, 3058, 3068, 3081, 3104, 3137, 3150, 3184, 3185, 3211, 3212, 3515
Zero-point energy: 536 kJ/mol
Entropy at 298.15 K (vibrations below 60 cm^-1 counted as 60): 499.7 J/(mol K)
Rotational constants (GHz): 1.969, 0.211, 0.206

26
N#Cc1ccc(CC(=N)OCCF)cc1 C11H11FN2O
H -1.6412 1.5083 0.1741
C 3.1291 1.3001 -3.7863
C -1.4049 -2.2523 3.2905
H 3.6490 1.3229 -1.1735
H -1.1722 1.0142 -2.2211
C 0.8071 1.1392 -3.0221
N -0.5983 -1.4930 0.3564
H -0.3464 1.5124 1.3487
H -0.4069 -2.2983 2.8628
C -0.7104 1.0118 0.4509
O -1.9621 -0.3945 1.8244
C 0.2948 1.1075 -0.6574
N 3.9041 1.3624 -4.6446
C -2.3883 -1.6671 2.3157
C 1.6579 1.1910 -0.3742
C 2.5945 1.2517 -1.3959
H -2.5308 -2.3566 1.4852
H 0.0656 -1.2980 -0.3862
H 1.9886 1.2125 0.6555
F -1.3523 -1.4691 4.4338
C -1.0504 -0.4098 0.8346
H -1.7279 -3.2519 3.5815
C -0.1173 1.0794 -1.9900
H 0.4852 1.1225 -4.0528
H -3.3343 -1.4730 2.8143
C 2.1677 1.2274 -2.7243

N#Cc1ccc(COC(=N)CC=O)cc1, C11H10N2O2:

Frequencies (harmonic, cm-1): 19, 31, 51, 74, 100, 116, 137, 191, 198, 272, 288, 357, 406, 408, 422, 495, 520, 548, 555, 604, 655, 704, 755, 762, 764, 834, 855, 870, 878, 940, 958, 979, 992, 1016, 1027, 1043, 1054, 1120, 1131, 1198, 1219, 1240, 1243, 1287, 1324, 1325, 1355, 1394, 1426, 1428, 1445, 1459, 1496, 1548, 1615, 1662, 1716, 1792, 2280, 2944, 3040, 3073, 3084, 3144, 3184, 3203, 3210, 3216, 3518
Zero-point energy: 504 kJ/mol
Entropy at 298.15 K (vibrations below 60 cm^-1 counted as 60): 497.0 J/(mol K)
Rotational constants (GHz): 1.269, 0.264, 0.246

25
N#Cc1ccc(COC(=N)CC=O)cc1 C11H10N2O2
H 0.0653 4.9722 1.4401
C 1.4881 -0.1008 -1.0595
H 2.3408 -0.2781 -0.4089
C 0.5420 3.1728 0.2810
C -2.7744 -3.7586 0.0307
H 1.3798 1.6422 2.1681
H 1.1521 3.7497 -0.4197
H -0.6854 -3.2615 1.6020
C 1.0579 1.7608 0.3345
O 1.0590 1.2635 -0.9252
C 0.3597 -1.7978 0.4233
C -0.6664 -1.2207 -1.6767
H 1.1521 -1.6524 1.1428
C -1.7063 -2.1010 -1.4229
C -1.7064 -2.8388 -0.2371
C 0.3728 -1.0620 -0.7594
C 0.4669 3.9519 1.5648
H 1.7910 -0.1831 -2.1004
H -0.4573 3.1689 -0.1630
C -0.6716 -2.6881 0.6868
N 1.4468 1.0805 1.3251
O 0.7981 3.5620 2.6577
H -2.5103 -2.2283 -2.1329
H -0.6582 -0.6512 -2.5966
N -3.6360 -4.5020 0.2456